# Enthalpies of homolysis (calculated, gas phase, 298.15 K, some bonds left out, ±0.02 eV)

## C=C(C)CC(O)(OC)C(N)=O

bond: radicals formed; enthalpy of homolysis (eV)
N-H: C=C(C)CC(O)(OC)C([NH])=O + hydrogen atom ([H]); 5.003
C-H: [CH]=C(C)CC(O)(OC)C(N)=O + hydrogen atom ([H]); 4.844
C-N: C=C(C)CC(O)([C]=O)OC + amino radical ([NH2]); 4.405
C-C: C=[C]C + [CH2]C(O)(OC)C(N)=O; 4.324
C-C: C=[C]CC(O)(OC)C(N)=O + methyl radical ([CH3]); 4.295
C-H: [CH2]OC(O)(CC(=C)C)C(N)=O + hydrogen atom ([H]); 4.215
C-O: C=C(C)C[C](OC)C(N)=O + hydroxyl radical ([OH]); 3.989
C-H: C=C(C)[CH]C(O)(OC)C(N)=O + hydrogen atom ([H]); 3.932
C-H: [CH2]C(=C)CC(O)(OC)C(N)=O + hydrogen atom ([H]); 3.814
C-C: C=C(C)C[C](O)OC + N[C]=O; 3.692
C-O: C=C(C)CC([O])(O)C(N)=O + methyl radical ([CH3]); 3.608
C-O: C=C(C)C[C](O)C(N)=O + methoxy radical (C[O]); 3.333
C-C: [CH2]C(=C)C + CO[C](O)C(N)=O; 2.828

## C=C(C)CC(O)(OC)[N+](=O)[O-]

C-H: [CH]=C(C)CC(O)(OC)[N+](=O)[O-] + hydrogen atom ([H]); 4.884
C-C: C=[C]C + [CH2]C(O)(OC)[N+](=O)[O-]; 4.368
C-H: [CH2]OC(O)(CC(=C)C)[N+](=O)[O-] + hydrogen atom ([H]); 4.353
C-C: C=[C]CC(O)(OC)[N+](=O)[O-] + methyl radical ([CH3]); 4.352
C-O: C=C(C)C[C](OC)[N+](=O)[O-] + hydroxyl radical ([OH]); 4.266
C-H: C=C(C)[CH]C(O)(OC)[N+](=O)[O-] + hydrogen atom ([H]); 3.908
C-O: C=C(C)CC([O])(O)[N+](=O)[O-] + methyl radical ([CH3]); 3.835
C-H: [CH2]C(=C)CC(O)(OC)[N+](=O)[O-] + hydrogen atom ([H]); 3.825
C-O: C=C(C)C[C](O)[N+](=O)[O-] + methoxy radical (C[O]); 3.471
C-C: [CH2]C(=C)C + CO[C](O)[N+](=O)[O-]; 3.029
C-N: C=C(C)C[C](O)OC + O=[N+][O-]; 2.683

## C=C(C)CC(O)OC

C-H: [CH]=C(C)CC(O)OC + hydrogen atom ([H]); 4.851
O-H: C=C(C)CC([O])OC + hydrogen atom ([H]); 4.644
C-C: C=[C]C + [CH2]C(O)OC; 4.364
C-O: C=C(C)C[CH]OC + hydroxyl radical ([OH]); 4.346
C-C: C=[C]CC(O)OC + methyl radical ([CH3]); 4.342
C-H: [CH2]OC(O)CC(=C)C + hydrogen atom ([H]); 4.207
C-H: C=C(C)C[C](O)OC + hydrogen atom ([H]); 4.204
C-O: C=C(C)C[CH]O + methoxy radical (C[O]); 3.908
C-H: C=C(C)[CH]C(O)OC + hydrogen atom ([H]); 3.890
C-H: [CH2]C(=C)CC(O)OC + hydrogen atom ([H]); 3.860
C-O: C=C(C)CC([O])O + methyl radical ([CH3]); 3.656
C-C: [CH2]C(=C)C + CO[CH]O; 3.344

## C=CC(O)(CN)OC

C-H: [CH]=CC(O)(CN)OC + hydrogen atom ([H]); 4.862
C-H: C=[C]C(O)(CN)OC + hydrogen atom ([H]); 4.793
O-H: C=CC([O])(CN)OC + hydrogen atom ([H]); 4.670
N-H: C=CC(O)(C[NH])OC + hydrogen atom ([H]); 4.432
C-C: vinyl radical ([CH]=C) + CO[C](O)CN; 4.273
C-H: [CH2]OC(O)(C=C)CN + hydrogen atom ([H]); 4.212
C-H: C=CC(O)([CH]N)OC + hydrogen atom ([H]); 4.126
C-N: [CH2]C(O)(C=C)OC + amino radical ([NH2]); 3.947
C-O: C=C[C](CN)OC + hydroxyl radical ([OH]); 3.938
C-O: C=C[C](O)CN + methoxy radical (C[O]); 3.274
C-C: C=C[C](O)OC + [CH2]N; 3.116

## C=CCC(O)(CC#CC)OC

C-C: [CH2]C(O)(CC=C)OC + [C]#CC; 5.392
C-C: [C]#CCC(O)(CC=C)OC + methyl radical ([CH3]); 5.390
C-H: [CH]=CCC(O)(CC#CC)OC + hydrogen atom ([H]); 4.758
C-H: C=[C]CC(O)(CC#CC)OC + hydrogen atom ([H]); 4.662
O-H: C=CCC([O])(CC#CC)OC + hydrogen atom ([H]); 4.605
C-C: vinyl radical ([CH]=C) + [CH2]C(O)(CC#CC)OC; 4.391
C-O: C=CC[C](CC#CC)OC + hydroxyl radical ([OH]); 4.374
C-H: [CH2]OC(O)(CC#CC)CC=C + hydrogen atom ([H]); 4.177
C-H: C=CCC(O)([CH]C#CC)OC + hydrogen atom ([H]); 3.916
C-H: [CH2]C#CCC(O)(CC=C)OC + hydrogen atom ([H]); 3.911
C-O: C=CC[C](O)CC#CC + methoxy radical (C[O]); 3.904
C-H: C=C[CH]C(O)(CC#CC)OC + hydrogen atom ([H]); 3.877
C-O: C=CCC([O])(O)CC#CC + methyl radical ([CH3]); 3.595
C-C: C=CC[C](O)OC + [CH2]C#CC; 3.341
C-C: allyl radical ([CH2]C=C) + CC#CC[C](O)OC; 3.242

## C=CCC(O)(COc1ccccc1)OC

C-H: C=CCC(O)(COc1cc[c]cc1)OC + hydrogen atom ([H]); 4.930
C-H: C=CCC(O)(COc1[c]cccc1)OC + hydrogen atom ([H]); 4.916
C-H: C=CCC(O)(COc1c[c]ccc1)OC + hydrogen atom ([H]); 4.883
C-H: [CH]=CCC(O)(COc1ccccc1)OC + hydrogen atom ([H]); 4.822
C-H: C=[C]CC(O)(COc1ccccc1)OC + hydrogen atom ([H]); 4.712
O-H: C=CCC([O])(COc1ccccc1)OC + hydrogen atom ([H]); 4.655
C-C: vinyl radical ([CH]=C) + [CH2]C(O)(COc1ccccc1)OC; 4.430
C-O: C=CCC(O)(C[O])OC + phenyl radical ([c]1ccccc1); 4.376
C-O: C=CC[C](COc1ccccc1)OC + hydroxyl radical ([OH]); 4.333
C-H: C=CCC(O)([CH]Oc1ccccc1)OC + hydrogen atom ([H]); 4.238
C-H: [CH2]OC(O)(CC=C)COc1ccccc1 + hydrogen atom ([H]); 4.166
C-O: C=CC[C](O)COc1ccccc1 + methoxy radical (C[O]); 3.854
C-H: C=C[CH]C(O)(COc1ccccc1)OC + hydrogen atom ([H]); 3.775
C-C: C=CC[C](O)OC + [CH2]Oc1ccccc1; 3.752
C-O: C=CCC([O])(O)COc1ccccc1 + methyl radical ([CH3]); 3.673
C-C: allyl radical ([CH2]C=C) + CO[C](O)COc1ccccc1; 3.185
C-O: [CH2]C(O)(CC=C)OC + phenoxy radical ([O]c1ccccc1); 2.903

## C=CCC(O)(OC)N(C)C

C-H: [CH]=CCC(O)(OC)N(C)C + hydrogen atom ([H]); 4.900
C-H: C=[C]CC(O)(OC)N(C)C + hydrogen atom ([H]); 4.718
O-H: C=CCC([O])(OC)N(C)C + hydrogen atom ([H]); 4.554
C-C: vinyl radical ([CH]=C) + [CH2]C(O)(OC)N(C)C; 4.453
C-O: C=CC[C](OC)N(C)C + hydroxyl radical ([OH]); 4.362
C-H: [CH2]OC(O)(CC=C)N(C)C + hydrogen atom ([H]); 4.280
C-H: [CH2]N(C)C(O)(CC=C)OC + hydrogen atom ([H]); 4.096
C-O: C=CC[C](O)N(C)C + methoxy radical (C[O]); 3.884
C-H: C=C[CH]C(O)(OC)N(C)C + hydrogen atom ([H]); 3.767
C-O: C=CCC([O])(O)N(C)C + methyl radical ([CH3]); 3.643
C-N: C=CC[C](O)OC + C[N]C; 3.606
C-N: C=CCC(O)([N]C)OC + methyl radical ([CH3]); 3.490
C-C: allyl radical ([CH2]C=C) + CO[C](O)N(C)C; 3.165

## C=CCC(O)(OC)OC

C-H: [CH]=CCC(O)(OC)OC + hydrogen atom ([H]); 4.846
O-H: C=CCC([O])(OC)OC + hydrogen atom ([H]); 4.838
C-H: C=[C]CC(O)(OC)OC + hydrogen atom ([H]); 4.710
C-O: C=CC[C](OC)OC + hydroxyl radical ([OH]); 4.494
C-C: vinyl radical ([CH]=C) + [CH2]C(O)(OC)OC; 4.468
C-H: [CH2]OC(O)(CC=C)OC + hydrogen atom ([H]); 4.232
C-O: C=CC[C](O)OC + methoxy radical (C[O]); 4.069
C-O: C=CCC([O])(O)OC + methyl radical ([CH3]); 3.796
C-H: C=C[CH]C(O)(OC)OC + hydrogen atom ([H]); 3.795
C-C: allyl radical ([CH2]C=C) + CO[C](O)OC; 3.276